Bonds broken and formed (calculated, gas phase, 298.15 K, bond dissociation enthalpies in kJ/mol, ±2 kJ/mol)

Nc1ccc(C(Cl)Cl)cc1 + ClCl (chlorine) → NCl + Clc1ccc(C(Cl)Cl)cc1
Broken: N-C in Nc1ccc(C(Cl)Cl)cc1 440.1, Cl-Cl in ClCl (chlorine) 242.0
Formed: N-Cl in NCl 256.4, C-Cl in Clc1ccc(C(Cl)Cl)cc1 405.4
ΔH = 682.1 - 661.8 = 20.3 kJ/mol